Distorted molecules, calculated positions (Å), displacements from the relaxed shape (Å), forces (eV/Å, ±0.009) and work on the way back, half of force times distance (eV). Atoms in the order of the SMILES, hydrogens last

C#CC[C@H](/C=C/C(C)=O)OC=C:

atom x y z dx dy dz Fx Fy Fz work
C1 2.63 -2.02 1.77 -0.01 -0.03 -0.03 1.50 -0.92 -0.25 -0.01
C2 1.69 -1.36 2.04 0.03 -0.02 0.03 -3.40 2.40 0.55 0.07
C3 0.44 -0.56 2.26 0.00 0.00 0.02 0.34 -0.50 -0.54 0.01
C4 -0.48 -0.55 1.01 -0.01 -0.01 0.01 0.48 -0.99 -0.69 0.00
C5 0.23 0.09 -0.19 0.00 0.01 -0.02 -0.79 -1.58 1.85 0.03
C6 -0.11 1.23 -0.73 0.00 -0.01 0.00 -0.34 2.34 -0.77 0.01
C7 0.65 1.87 -1.86 0.02 0.01 0.00 -0.57 -0.46 -0.19 0.01
C8 1.84 1.13 -2.44 0.02 -0.01 0.00 -0.49 0.40 0.98 0.01
O9 0.27 2.92 -2.33 0.01 -0.01 -0.03 0.17 -0.11 0.24 0.00
O10 -1.62 0.15 1.39 0.00 -0.02 -0.01 -0.50 0.87 0.85 0.01
C11 -2.79 -0.03 0.72 -0.02 0.03 0.02 1.76 -2.02 -2.01 0.07
C12 -2.92 -0.79 -0.39 0.00 0.00 0.01 -1.19 1.19 1.16 -0.01
H13 3.51 -2.55 1.64 -0.01 0.02 0.00 0.87 -0.64 -0.24 0.01
H14 0.64 0.49 2.48 -0.06 0.02 -0.02 0.31 -0.12 0.17 0.01
H15 -0.12 -0.99 3.08 0.00 -0.01 0.01 0.04 0.05 -0.04 0.00
H16 -0.75 -1.61 0.76 -0.01 -0.04 0.00 0.27 0.82 0.09 0.02
H17 1.04 -0.47 -0.52 -0.05 0.01 0.01 1.11 -0.61 -0.55 0.03
H18 -0.94 1.83 -0.36 0.02 0.02 0.01 0.21 -0.29 -0.17 0.00
H19 2.57 0.97 -1.65 0.00 0.01 0.03 0.15 -0.13 -0.16 0.00
H20 2.23 1.75 -3.21 -0.01 0.00 0.02 0.48 0.32 -0.61 0.01
H21 1.53 0.17 -2.84 0.02 0.00 0.00 -0.05 -0.35 -0.09 0.00
H22 -3.59 0.45 1.18 0.00 0.00 0.01 -1.08 0.73 0.74 0.00
H23 -3.93 -0.87 -0.78 -0.02 0.01 0.04 0.30 -0.10 -0.11 0.01
H24 -2.12 -1.24 -0.92 -0.01 0.04 -0.01 0.42 -0.29 -0.20 0.01

Sum of the work: 0.29 eV. Energy above the relaxed shape: 0.32 eV

O[C@@H](COC(F)(F)F)[C@H](O)c1ccco1:

atom x y z dx dy dz Fx Fy Fz work
O1 -0.46 1.14 2.34 0.00 0.00 0.00 -0.04 0.00 -0.02 0.00
C2 -0.07 0.91 0.99 0.00 0.00 0.00 0.06 0.03 -0.04 0.00
C3 0.70 -0.38 0.87 0.00 0.00 0.00 0.01 -0.02 -0.04 0.00
O4 1.83 -0.23 1.75 0.00 0.00 0.00 0.01 0.00 0.00 0.00
C5 2.56 -1.34 1.95 0.00 0.00 0.00 0.01 -0.02 0.01 0.00
F6 3.58 -1.03 2.72 0.00 0.00 0.00 -0.02 0.00 0.00 0.00
F7 3.02 -1.86 0.81 0.00 0.00 0.00 -0.01 0.01 0.01 0.00
F8 1.85 -2.30 2.56 0.00 0.00 0.00 0.01 0.02 -0.01 0.00
C9 -1.38 0.86 0.21 0.00 0.00 0.00 -0.20 -0.25 -0.03 0.00
O10 -2.24 -0.13 0.72 0.00 0.00 0.00 0.00 0.02 0.03 0.00
C11 -1.15 0.54 -1.23 0.00 0.00 0.00 2.55 5.21 3.51 0.00
C12 -1.46 -0.30 -2.09 0.14 0.16 -0.06 -9.55 -12.12 2.31 1.71
C13 -0.99 -0.23 -3.31 0.00 0.00 0.00 2.62 1.69 -4.10 0.00
C14 -0.23 0.88 -3.18 0.00 0.00 0.00 0.92 1.03 -0.51 0.00
O15 -0.32 1.37 -1.91 0.00 0.00 0.00 1.33 1.64 -0.44 0.00
H16 0.32 1.04 2.89 0.00 0.00 0.00 0.01 0.00 0.00 0.00
H17 0.54 1.73 0.62 0.00 0.00 0.00 0.00 -0.02 0.00 0.00
H18 0.10 -1.23 1.19 0.00 0.00 0.00 -0.01 0.00 0.01 0.00
H19 1.06 -0.53 -0.15 0.00 0.00 0.00 -0.01 0.01 0.02 0.00
H20 -1.84 1.85 0.29 0.00 0.00 0.00 0.02 -0.02 -0.04 0.00
H21 -2.28 0.02 1.67 0.00 0.00 0.00 -0.01 0.00 0.01 0.00
H22 -2.27 -1.25 -1.74 0.00 0.00 0.00 2.41 2.81 -1.01 0.00
H23 -1.11 -0.81 -4.21 0.00 0.00 0.00 -0.16 -0.10 0.27 0.00
H24 0.40 1.44 -3.85 0.00 0.00 0.00 0.04 0.09 0.06 0.00

Sum of the work: 1.71 eV. Energy above the relaxed shape: 1.73 eV

C[S@](=O)[C@@H](O)/C=C/C1CCC1:

atom x y z dx dy dz Fx Fy Fz work
C1 3.18 -1.26 -3.05 0.00 0.00 0.00 0.01 0.08 0.11 0.00
S2 1.64 -1.55 -2.18 0.00 0.00 0.00 -0.15 -0.18 0.02 0.00
O3 0.56 -1.01 -3.07 0.00 0.00 0.00 0.04 0.00 0.03 0.00
C4 1.83 -0.15 -0.96 0.00 0.00 0.00 0.62 1.39 -1.86 0.00
O5 1.58 1.01 -1.68 0.00 0.00 0.00 0.50 0.60 -1.01 0.00
C6 0.84 -0.23 0.05 -0.04 0.18 -0.12 5.02 -9.14 3.93 1.16
C7 -0.18 0.35 0.43 0.00 0.00 0.00 -5.01 4.42 0.45 0.00
C8 -1.15 0.10 1.53 0.00 0.00 0.00 0.18 -0.19 -0.01 0.00
C9 -1.51 1.26 2.49 0.00 0.00 0.00 0.05 0.01 -0.04 0.00
C10 -2.96 0.75 2.50 0.00 0.00 0.00 0.00 -0.03 0.03 0.00
C11 -2.66 0.03 1.17 0.00 0.00 0.00 0.04 0.04 -0.05 0.00
H12 3.16 -1.88 -3.94 0.00 0.00 0.00 -0.03 -0.01 0.01 0.00
H13 4.01 -1.56 -2.41 0.00 0.00 0.00 -0.01 0.00 -0.02 0.00
H14 3.24 -0.21 -3.31 0.00 0.00 0.00 0.01 0.01 -0.01 0.00
H15 2.87 -0.16 -0.62 0.00 0.00 0.00 -0.15 -0.06 0.22 0.00
H16 0.91 0.76 -2.34 0.00 0.00 0.00 0.03 0.04 -0.04 0.00
H17 1.10 -1.28 0.78 0.00 0.00 0.00 -0.57 2.61 -1.87 0.00
H18 -0.36 1.22 -0.19 0.00 0.00 0.00 -0.65 0.49 0.14 0.00
H19 -0.86 -0.79 2.10 0.00 0.00 0.00 0.05 -0.04 -0.01 0.00
H20 -1.43 2.22 1.98 0.00 0.00 0.00 0.00 0.00 0.00 0.00
H21 -0.97 1.32 3.44 0.00 0.00 0.00 0.00 -0.01 0.00 0.00
H22 -3.13 0.04 3.31 0.00 0.00 0.00 0.00 0.02 -0.02 0.00
H23 -3.76 1.49 2.51 0.00 0.00 0.00 0.02 -0.01 -0.01 0.00
H24 -3.09 -0.96 1.00 0.00 0.00 0.00 0.00 -0.02 0.00 0.00
H25 -2.88 0.67 0.32 0.00 0.00 0.00 0.00 -0.01 0.01 0.00

Sum of the work: 1.16 eV. Energy above the relaxed shape: 1.28 eV